**Proton affinities of NCc1cc(=O)[nH]c(=O)[nH]1 (calculated, isolated molecules, 298.15 K, from a machine-learned potential, ±2 kJ/mol)**

ion formed: atom | proton affinity (kJ/mol)
[NH3+]Cc1cc(=O)[nH]c(=O)[nH]1: N | 834